Calculated reaction thermochemistry (isolated molecules, 298.15 K, machine-learned potential, ±0.02 eV)

reaction: type, heat of reaction (eV), ΔG (eV)
- ClCC1COO1 + ClCl = ClCC1(Cl)COO1 + Cl: chlorination of a saturated carbon, -1.330, -1.298
- ClCC1COO1 + O = OCC1COO1 + Cl: exchange of chlorine for hydroxyl, 0.176, 0.196
- ClCC1COO1 = C=C1COO1 + Cl: loss of hydrogen chloride, 0.500, 0.046
- ClCC1COO1 + ClCl = ClC(Cl)C1COO1 + Cl: chlorination of a saturated carbon, -1.130, -1.103
- NCC(=O)C1CCSC1 + NO = NCC(=NO)C1CCSC1 + O: oxime formation, -0.416, -0.317
- NCC(=O)C1CCSC1 + C#N = N#CC(O)(CN)C1CCSC1: addition of hydrogen cyanide to the carbonyl group, -0.648, -0.113
- NCC(=O)C1CCSC1 + [H][H] = NCC(O)C1CCSC1: hydrogenation of the C=O bond, -0.728, -0.311
- NCC(=O)C1CCSC1 + C = CC1CCSC1 + NCC=O: exchange of groups with methane, 0.358, 0.278
- CC(C)C(C)CCO + ClCl = CC(C)C(C)(Cl)CCO + Cl: chlorination of a saturated carbon, -1.433, -1.376
- CC(C)C(C)CCO + C = CC + CCC(C)CCO: exchange of groups with methane, 0.139, 0.089
- CC(C)C(C)CCO + ClCl = CC(CCO)C(C)(C)Cl + Cl: chlorination of a saturated carbon, -1.432, -1.334
- CC(C)C(C)CCO = CC(C)C(C)CC=O + [H][H]: loss of hydrogen from the alcohol, 0.681, 0.307
- NC(O)CCF + C = CC(N)O + CCF: exchange of groups with methane, 0.116, 0.017
- NC(O)CCF + ClCl = NC(O)(Cl)CCF + Cl: chlorination of a saturated carbon, -1.487, -1.455
- NC(O)CCF + C = CCCF + NCO: exchange of groups with methane, 0.322, 0.215
- NC(O)CCF + ClCl = NC(O)CC(F)Cl + Cl: chlorination of a saturated carbon, -1.361, -1.349
- C#CCNCCN + C = C#C + CCNCCN: exchange of groups with methane, 0.259, 0.256
- C#CCNCCN + ClCl = C#CCNC(Cl)CN + Cl: chlorination of a saturated carbon, -1.530, -1.501
- C#CCNCCN + ClCl = C#CC(Cl)NCCN + Cl: chlorination of a saturated carbon, -1.385, -1.356
- C#CCNCCN + [H][H] = C=CCNCCN: hydrogenation of the C#C bond to C=C, -1.736, -1.355
- CCCNCS + ClCl = CCCNC(S)Cl + Cl: chlorination of a saturated carbon, -1.348, -1.314
- CCCNCS + C = CCC + CNCS: exchange of groups with methane, 0.193, 0.136
- CCCNCS + ClCl = CCC(Cl)NCS + Cl: chlorination of a saturated carbon, -1.523, -1.491
- C#CC(C)CCC(C)C + ClCl = C#CC(C)C(Cl)CC(C)C + Cl: chlorination of a saturated carbon, -1.338, -1.311
- C#CC(C)CCC(C)C + [H][H] = C=CC(C)CCC(C)C: hydrogenation of the C#C bond to C=C, -1.733, -1.349
- C#CC(C)CCC(C)C + C = C#CCC + CCCC(C)C: exchange of groups with methane, 0.187, 0.070
- C#CC(C)CCC(C)C + ClCl = C#CC(C)(Cl)CCC(C)C + Cl: chlorination of a saturated carbon, -1.275, -1.248
- CC(=O)C(CF)CC=O + CO = COC(O)CC(CF)C(C)=O: addition of methanol to the carbonyl group, -0.479, 0.076
- CC(=O)C(CF)CC=O + O = CC(=O)C(CF)CC(O)O: hydration of the carbonyl group, -0.319, 0.220
- CC(=O)C(CF)CC=O + NO = CC(=O)C(CF)CC=NO + O: oxime formation, -0.474, -0.405
- CC(=O)C(CF)CC=O + CN = CN=C(C)C(CF)CC=O + O: imine formation with methylamine, -0.035, -0.004